# Computed isomers (gas phase, 298.15 K)

## C11H18S (±0.2 kcal/mol)

| isomer | ΔH relative to the lowest isomer listed (kcal/mol) |
| --- | --- |
| C1CC[C@]23CCS[C@H]2CC[C@@H]3C1 | 0.0 |
| C1CC[C@]23CCS[C@@H]2CC[C@@H]3C1 | 8.1 |
| C1CC[C@]23CCS[C@@H]2CC[C@H]3C1 | 30.6 |
| C1CC[C@]23CCS[C@H]2CC[C@H]3C1 | 1.7 |

## C11H9ClO2 (±0.2 kcal/mol)

| isomer | ΔH relative to the lowest isomer listed (kcal/mol) |
| --- | --- |
| O=C/C=C\[C@H](C=O)c1ccc(Cl)cc1 | 1.6 |
| O=C/C=C/[C@H](C=O)c1ccc(Cl)cc1 | 0.0 |

## C7H9NO5 (±0.6 kcal/mol)

| isomer | ΔH relative to the lowest isomer listed (kcal/mol) |
| --- | --- |
| CC(=O)O[C@H]1C(=O)N[C@@H]1OC(C)=O | 4.6 |
| COC(=O)[C@H]1C(=O)N[C@@H]1CC(=O)O | 0.0 |
| COC(=O)[C@H]1C(=O)N[C@@H]1OC(C)=O | 5.4 |
| COC(=O)[C@H]1C(=O)N[C@@H]1C(=O)OC | 14.2 |

## C7H13NO (±0.19 kcal/mol)

| isomer | ΔH relative to the lowest isomer listed (kcal/mol) |
| --- | --- |
| CC(C)[N@]1C[C@@H]1[C@H]1CO1 | 2.7 |
| CC(C)[N@]1C[C@H]1[C@@H]1CO1 | 0.0 |
| CC(C)[N@]1C[C@H]1[C@H]1CO1 | 0.2 |
| CC(C)[N@]1C[C@@H]1[C@@H]1CO1 | 2.7 |

## C13H17F3N4O4 (±0.3 kcal/mol)

| isomer | ΔH relative to the lowest isomer listed (kcal/mol) |
| --- | --- |
| COC(=O)[C@H](O)[C@@H]1CN[C@@H](/C(=C/n2ccnc2)OC(F)(F)F)NC1 | 0.8 |
| COC(=O)[C@H](O)[C@@H]1CN[C@@H](/C(=C\n2ccnc2)OC(F)(F)F)NC1 | 0.0 |

## C14H14N2O2 (±0.3 kcal/mol)

| isomer | ΔH relative to the lowest isomer listed (kcal/mol) |
| --- | --- |
| C=C[C@H](C#CC)N/C=C\c1ccc([N+](=O)[O-])cc1 | 1.0 |
| C=C[C@H](C#CC)N/C=C/c1ccc([N+](=O)[O-])cc1 | 0.0 |

## C13H19NOS (±0.3 kcal/mol)

| isomer | ΔH relative to the lowest isomer listed (kcal/mol) |
| --- | --- |
| C#CN1CCCC[C@]23CC[C@H]2CS[C@@H](O)[C@H]13 | 1.3 |
| C#CN1CCCC[C@]23CC[C@@H]2CS[C@H](O)[C@H]13 | 7.7 |
| C#CN1CCCC[C@]23CC[C@H]2CS[C@H](O)[C@@H]13 | 0.0 |
| C#CN1CCCC[C@]23CC[C@H]2CS[C@H](O)[C@H]13 | 1.2 |

## C8H18OSi (±0.2 kcal/mol)

| isomer | ΔH relative to the lowest isomer listed (kcal/mol) |
| --- | --- |
| COC[C@H]1C[C@H]1[Si](C)(C)C | 0.9 |
| COC[C@H]1C[C@@H]1[Si](C)(C)C | 0.0 |